## Proton affinities, computed (isolated molecules, 298.15 K, ±0.5 kcal/mol)

### C=Cc1[nH]ncc1C

ion formed: atom, proton affinity (kcal/mol)
C=Cc1[nH][nH+]cc1C: N, 220.2

### 2-dimethylphosphinothiophene (CP(C)c1cccs1)

C[PH+](C)c1cccs1: P, 226.8